Bonds broken and formed, calculated (gas phase, 298.15 K, bond dissociation enthalpies in kcal/mol, ±0.5 kcal/mol)

CC(C(=O)O)C1CC1 + F (hydrogen fluoride) → CC(F)C1CC1 + O=CO (formic acid); broken C-C in CC(C(=O)O)C1CC1 89.2, F-H in F (hydrogen fluoride) 136.3; formed C-F in CC(F)C1CC1 113.4, C-H in O=CO (formic acid) 98.4; ΔH 225.5 - 211.8 = 13.7 kcal/mol